**Calculated isomers (gas phase, 298.15 K)**

C16H20N2O2 (±0.3 kcal/mol)

{"isomer": "COc1cccc(C#C[C@H]2CCN[C@@H](N)[C@@H]2C(C)=O)c1", "delta_h_relative_to_the_lowest_isomer_listed_kcal_per_mol": 0.0}
{"isomer": "COc1cccc(C#C[C@H]2CCN[C@H](N)[C@H]2C(C)=O)c1", "delta_h_relative_to_the_lowest_isomer_listed_kcal_per_mol": 0.7}
{"isomer": "COc1cccc(C#C[C@H]2CCN[C@@H](N)[C@H]2C(C)=O)c1", "delta_h_relative_to_the_lowest_isomer_listed_kcal_per_mol": 0.8}
{"isomer": "COc1cccc(C#C[C@H]2CCN[C@H](N)[C@@H]2C(C)=O)c1", "delta_h_relative_to_the_lowest_isomer_listed_kcal_per_mol": 1.8}

C12H11ClF2O (±0.3 kcal/mol)

{"isomer": "C=CO[C@H](/C=C/c1ccc(Cl)cc1)C(F)F", "delta_h_relative_to_the_lowest_isomer_listed_kcal_per_mol": 0.0}
{"isomer": "C=CO[C@H](/C=C\\c1ccc(Cl)cc1)C(F)F", "delta_h_relative_to_the_lowest_isomer_listed_kcal_per_mol": 0.5}

C7H8ClNS (±0.2 kcal/mol)

{"isomer": "C=C[C@H](CCl)S/C=C\\C#N", "delta_h_relative_to_the_lowest_isomer_listed_kcal_per_mol": 0.0}
{"isomer": "C=C[C@H](CCl)S/C=C/C#N", "delta_h_relative_to_the_lowest_isomer_listed_kcal_per_mol": 0.3}

C10H9NOS (±0.6 kcal/mol)

{"isomer": "CSCC(=O)c1ccc(C#N)cc1", "delta_h_relative_to_the_lowest_isomer_listed_kcal_per_mol": 0.0}
{"isomer": "COC(=S)Cc1ccc(C#N)cc1", "delta_h_relative_to_the_lowest_isomer_listed_kcal_per_mol": 7.0}
{"isomer": "N=C(Cc1cccs1)c1ccco1", "delta_h_relative_to_the_lowest_isomer_listed_kcal_per_mol": 17.5}
{"isomer": "CS[C@H]1O[C@@H]1c1ccc(C#N)cc1", "delta_h_relative_to_the_lowest_isomer_listed_kcal_per_mol": 25.2}
{"isomer": "C=C[C@H](Oc1ccccc1)SC#N", "delta_h_relative_to_the_lowest_isomer_listed_kcal_per_mol": 29.3}
{"isomer": "C=C[C@H](S/C=C\\C#N)c1ccco1", "delta_h_relative_to_the_lowest_isomer_listed_kcal_per_mol": 43.5}